## Computed isomers (isolated molecules, 298.15 K)

### C14H14N2O3 (±0.8 kcal/mol)

isomer: ΔH relative to the lowest isomer listed (kcal/mol)
CCOc1cccc(OC(=O)c2cccnc2N)c1: 0.0
NCc1ccc2cnc(C(=O)OC3CC3)cc2c1O: 17.5
N#C[C@@H]1CC[C@@H]2CN(C(=O)Oc3cccc(O)c3)[C@@H]21: 17.6
CCc1c(C=O)ncnc1COc1cccc(O)c1: 23.9
COC(=O)CCc1cccc2ncc(/C=N/O)cc12: 31.8
CC(C)c1cc2cccc(C(N)=O)c2cc1[N+](=O)[O-]: 46.2
O=C(Oc1cnon1)c1cccc2c1CCCCC2: 56.0
CC#Cc1ccc([C@@H](CO)c2nnoc2OC)cc1: 94.5

### C12H24N2O3S2Si (±0.3 kcal/mol)

C[Si](C)(C)[C@@]1([C@@H](O[C@H](N)[C@H]2CS2)[N+](=O)[O-])CCCSC1: 0.0
C[Si](C)(C)[C@@]1([C@H](O[C@@H](N)[C@H]2CS2)[N+](=O)[O-])CCCSC1: 3.4
C[Si](C)(C)[C@@]1([C@H](O[C@@H](N)[C@@H]2CS2)[N+](=O)[O-])CCCSC1: 4.2
C[Si](C)(C)[C@@]1([C@@H](O[C@@H](N)[C@@H]2CS2)[N+](=O)[O-])CCCSC1: 5.2

### C8H11NO (±0.5 kcal/mol)

Cc1cnccc1CCO: 0.0
CC(=O)C/C=C(\C)CC#N: 12.0
CCC(=N)Cc1ccco1: 17.1
CC#C[C@@H]1CC[C@H]1C(N)=O: 34.0

### C7H9NO2 (±0.2 kcal/mol)

C#CC/C=C\OCC(N)=O: 0.0
C#CC/C=C/OCC(N)=O: 0.0

### C8H12O5S (±0.2 kcal/mol)

CC(=O)OC/C=C/C(=O)CS(C)(=O)=O: 0.0
CC(=O)OC/C=C\C(=O)CS(C)(=O)=O: 2.2

### C14H17BrN2O3 (±0.3 kcal/mol)

CNc1ccc(CNC(C)=O)cc1OC(=O)[C@@H]1C[C@H]1Br: 0.0
CNc1ccc(CNC(C)=O)cc1OC(=O)[C@@H]1C[C@@H]1Br: 1.1

### C7H10F3NO (±0.5 kcal/mol)

CCN1C[C@@H](C(F)(F)F)CC1=O: 0.0
CN1CC[C@@H](C(F)(F)F)CC1=O: 1.2
CC(=O)N1CC[C@@H](C(F)(F)F)C1: 3.1
CC[C@@H]1CC(=O)N(C(F)(F)F)C1: 3.7
C[C@@H]1CCN(C(F)(F)F)C(=O)C1: 4.4
N[C@@H]1C[C@H](C(F)(F)F)CCC1=O: 7.0
N[C@@H]1CCC(=O)[C@@H](C(F)(F)F)C1: 9.8
NC[C@@H]1CC[C@@H](C(F)(F)F)C1=O: 12.9
CC(C)[C@@H]1NC(=O)[C@H]1C(F)(F)F: 14.8
CC(=O)[C@@H]1CCN(C(F)(F)F)C1: 16.4
C=C[C@@]1(OC(F)(F)F)CCNC1: 36.5
C=CN1CCO[C@@H](C(F)(F)F)C1: 41.4

### C9H9FOS2 (±0.6 kcal/mol)

O=C(Cc1ccc(F)cc1)SCS: 0.0
O=CCSSCc1ccc(F)cc1: 5.8
Fc1ccc(COC(=S)CS)cc1: 13.7
C[S@@](=O)C(=S)Cc1ccc(F)cc1: 30.9
C=C(S)[C@@]1(C(=O)C#CF)CCSC1: 78.3